## Acidities, computed (isolated molecules, 298.15 K, machine-learned potential, ±0.5 kcal/mol)

### CC(C)CNS(=O)(=O)CC(N)=O

ion formed	atom	deprotonation enthalpy (kcal/mol)
CC(C)C[N-]S(=O)(=O)CC(N)=O	N	335.9
CC(C)CNS(=O)(=O)CC([NH-])=O	N	340.8
CC(C)CNS(=O)(=O)[CH-]C(N)=O	C	344.2

### C=Cc1cccc(NCOC)c1

ion formed	atom	deprotonation enthalpy (kcal/mol)
C=Cc1cccc([N-]COC)c1	N	358.8

### C#Cc1nc(SC)c[nH]1

ion formed	atom	deprotonation enthalpy (kcal/mol)
C#Cc1nc(SC)c[n-]1	N	335.8
[C-]#Cc1nc(SC)c[nH]1	C	362.8

### C=C(C)CC(=O)Cc1ccc(C#N)cc1

ion formed	atom	deprotonation enthalpy (kcal/mol)
C=C(C)CC(=O)[CH-]c1ccc(C#N)cc1	C	334.4
C=C(C)[CH-]C(=O)Cc1ccc(C#N)cc1	C	343.0

### C#CCC1NC1C#C

ion formed	atom	deprotonation enthalpy (kcal/mol)
[C-]#CCC1NC1C#C	C	368.7
[C-]#CC1NC1CC#C	C	369.9
C#CCC1[N-]C1C#C	N	373.5

### CC(C)(C)CC=CC(=O)CC=O

ion formed	atom	deprotonation enthalpy (kcal/mol)
CC(C)(C)CC=CC(=O)[CH-]C=O	C	336.1